## Geometry of N[C@@H]1CCC[C@@H]1CCC[C@H]1CCCc2ncsc21, C15H24N2S (computed, isolated molecules, Å, at the energy minimum)

Rotational constants (GHz): 0.666, 0.204, 0.183

42
C15H24N2S
H -0.910 -0.568 2.682
H -1.577 -2.439 -3.401
C 2.125 -0.475 2.735
C -0.541 0.236 3.323
C -1.814 0.548 -3.561
H -2.039 1.777 -1.071
C 0.318 -0.370 4.429
H 0.746 0.434 5.034
H 2.182 -1.477 4.602
H 4.681 -0.179 0.784
H -2.336 -0.960 -5.073
S 2.657 1.209 0.929
H -1.655 -0.041 0.609
H 1.048 -2.158 3.454
H 0.087 2.451 0.714
H -0.250 -1.693 -1.581
H -1.414 0.740 3.744
C 0.248 1.238 2.476
H -0.350 1.713 -1.522
C 1.445 -1.217 3.842
H -0.019 -2.222 -4.186
C -0.829 0.570 0.237
H 1.598 -0.930 -3.013
H 0.035 -0.097 0.161
C 1.580 0.627 2.141
H -0.296 -0.979 5.094
C -1.485 0.014 -2.160
H -2.857 0.856 -3.634
N 0.893 -0.273 -2.705
C -0.351 -0.988 -2.414
C 3.745 -0.073 1.310
C -0.512 1.689 1.225
C -1.179 1.104 -1.146
C -1.460 -0.590 -4.543
H -1.436 2.185 1.533
H 0.428 2.128 3.089
H -1.198 1.424 -3.764
H 1.258 0.167 -1.869
C -0.828 -1.696 -3.678
H -0.754 -0.237 -5.291
N 3.355 -0.872 2.257
H -2.337 -0.572 -1.795